Calculated conformers of CO[C@H](Cl)CO[C@]1(OC)N[C@@H](C(C)C)[C@@H](C)[C@H]1F (gas phase, atoms numbered as in the SMILES, hydrogens last, ±0.1 kcal/mol)

| conformer | shape | energy above the lowest (kcal/mol) |
| --- | --- | --- |
| 1 | C1-O2-C3-Cl4 66°; O2-C3-C5-O6 -63°; C3-C5-O6-C7 149°; C5-O6-C7-O8 59°; O6-C7-O8-C9 60° | 0.00 |
| 2 | C1-O2-C3-Cl4 -70°; O2-C3-C5-O6 -180°; C3-C5-O6-C7 98°; C5-O6-C7-O8 -53°; O6-C7-O8-C9 -168° | 0.44 |
| 3 | C1-O2-C3-Cl4 -70°; O2-C3-C5-O6 -171°; C3-C5-O6-C7 -136°; C5-O6-C7-O8 180°; O6-C7-O8-C9 -69° | 1.44 |
| 4 | C1-O2-C3-Cl4 73°; O2-C3-C5-O6 -56°; C3-C5-O6-C7 -173°; C5-O6-C7-O8 -53°; O6-C7-O8-C9 -169° | 5.05 |